# Calculated reaction enthalpies from bond strengths (gas phase, 298.15 K, bond dissociation enthalpies in kJ/mol, machine-learned potential, ±2 kJ/mol)

NCCN=CCCl + chlorine (ClCl) -> ClCC=NCCCl + NCl: ΔH -6.9 kJ/mol
  broken: C-N in NCCN=CCCl 365.8, Cl-Cl in chlorine (ClCl) 242.0
  formed: C-Cl in ClCC=NCCCl 358.3, N-Cl in NCl 256.4